# Conformers (computed, gas phase, atoms numbered as in the SMILES, hydrogens last, ±0.4 kJ/mol)

## COC(=O)CC(=O)NCC(C)=O

conformer	shape	ΔE (kJ/mol)
1	C1-O2-C3-O4 -1°; O2-C3-C5-C6 137°; C3-C5-C6-O7 -151°; C5-C6-N8-C9 179°; C6-N8-C9-C10 178°; hydrogen bond N8-H···O4 2.05 Å	0.0
2	C1-O2-C3-O4 0°; O2-C3-C5-C6 143°; C3-C5-C6-O7 -149°; C5-C6-N8-C9 -172°; C6-N8-C9-C10 69°; hydrogen bond N8-H···O4 1.97 Å	0.5
3	C1-O2-C3-O4 1°; O2-C3-C5-C6 -141°; C3-C5-C6-O7 148°; C5-C6-N8-C9 -179°; C6-N8-C9-C10 -91°; hydrogen bond N8-H···O4 1.98 Å	2.8
4	C1-O2-C3-O4 -1°; O2-C3-C5-C6 155°; C3-C5-C6-O7 -164°; C5-C6-N8-C9 -179°; C6-N8-C9-C10 -91°; hydrogen bond N8-H···O4 1.94 Å	3.1
5	C1-O2-C3-O4 -4°; O2-C3-C5-C6 -64°; C3-C5-C6-O7 -37°; C5-C6-N8-C9 177°; C6-N8-C9-C10 -176°	8.0

## N=C/C=C/c1ccccc1

conformer	shape	ΔE (kJ/mol)
1	N1-C2-C3-C4 180°; C3-C4-C5-C6 -2°	0.0
2	N1-C2-C3-C4 2°; C3-C4-C5-C6 180°	13.4